Calculated binding of pairs of molecules (isolated molecules, best geometry found, against the relaxed molecules far apart, ±0.1 kcal/mol)

| pair | binding energy (kcal/mol) |
| --- | --- |
| O with C=C | 2.5 |
| C[C@@H]([SiH3])C(=O)O with CNC(C)=O | 4.7 |
| C[C@@H](N)C(N)=O with C#C | 4.9 |
| OCCC(F)F with c1ccncc1 | 9.3 |